# Bond lengths and angles, computed (isolated molecules, atoms numbered as in the SMILES, hydrogens last)

## N#Cc1ccc(-c2cccc(CS)c2)cc1

bond: length (Å)
N1#C2: 1.158
C2-C3: 1.434
C3:C4: 1.396
C4:C5: 1.386
C5:C6: 1.398
C6-C7: 1.478
C7:C8: 1.399
C8:C9: 1.387
C9:C10: 1.392
C10:C11: 1.392
C11-C12: 1.499
C12-S13: 1.822
C11:C14: 1.394
C6:C15: 1.398
C15:C16: 1.386
C16:C3: 1.396
C14:C7: 1.393

angle: value (degrees)
N1-C2-C3: 179.8
C2-C3-C4: 119.9
C2-C3-C16: 120.0
C4-C3-C16: 120.0
C3-C4-C5: 119.7
C4-C5-C6: 120.9
C5-C6-C7: 120.7
C5-C6-C15: 118.7
C7-C6-C15: 120.5
C6-C7-C8: 120.7
C6-C7-C14: 120.4
C8-C7-C14: 118.9
C7-C8-C9: 120.3
C8-C9-C10: 120.2

## CC[C@@H](C)OC(=O)Cc1ccc(Cl)cc1

bond: length (Å)
C1-C2: 1.522
C2-C3: 1.514
C3-C4: 1.512
C3-O5: 1.450
O5-C6: 1.339
C6=O7: 1.205
C6-C8: 1.511
C8-C9: 1.509
C9:C10: 1.393
C10:C11: 1.390
C11:C12: 1.388
C12-Cl13: 1.732
C12:C14: 1.389
C14:C15: 1.389
C15:C9: 1.394

angle: value (degrees)
C1-C2-C3: 113.0
C2-C3-C4: 113.5
C2-C3-O5: 106.0
C4-C3-O5: 109.1
C3-O5-C6: 116.6
O5-C6-O7: 124.7
O5-C6-C8: 110.6
O7-C6-C8: 124.7
C6-C8-C9: 109.5
C8-C9-C10: 121.0
C8-C9-C15: 120.1
C10-C9-C15: 118.9
C9-C10-C11: 120.9
C10-C11-C12: 119.1

## CCC(O)(O)CC#N

bond: length (Å)
C1-C2: 1.521
C2-C3: 1.522
C3-O4: 1.406
C3-O5: 1.401
C3-C6: 1.533
C6-C7: 1.460
C7#N8: 1.156

angle: value (degrees)
C1-C2-C3: 113.3
C2-C3-O4: 112.5
C2-C3-O5: 106.9
C2-C3-C6: 110.3
O4-C3-O5: 110.8
O4-C3-C6: 104.9
O5-C3-C6: 111.4
C3-C6-C7: 110.7
C6-C7-N8: 176.3

## OCCc1nnc[nH]1

bond: length (Å)
O1-C2: 1.407
C2-C3: 1.525
C3-C4: 1.490
C4:N5: 1.309
N5:N6: 1.384
N6:C7: 1.302
C7:N8: 1.364
N8:C4: 1.362

angle: value (degrees)
O1-C2-C3: 112.3
C2-C3-C4: 111.2
C3-C4-N5: 125.5
C3-C4-N8: 125.2
N5-C4-N8: 109.4
C4-N5-N6: 108.1
N5-N6-C7: 106.7
N6-C7-N8: 110.6
C7-N8-C4: 105.2

## CC[C@@H]1CC[C@@H]2[C@@H]3CCCC[C@H]3O[C@@H](/C(=N\O)OC)[C@@H]2S1

bond: length (Å)
C1-C2: 1.520
C2-C3: 1.528
C3-C4: 1.526
C4-C5: 1.526
C5-C6: 1.530
C6-C7: 1.538
C7-C8: 1.527
C8-C9: 1.525
C9-C10: 1.525
C10-C11: 1.525
C11-C12: 1.515
C12-O13: 1.422
O13-C14: 1.420
C14-C15: 1.500
C15=N16: 1.277
N16-O17: 1.414
C15-O18: 1.340
O18-C19: 1.425
C14-C20: 1.530
C20-S21: 1.812
S21-C3: 1.821
C20-C6: 1.532
C12-C7: 1.525

angle: value (degrees)
C1-C2-C3: 113.6
C2-C3-C4: 113.1
C2-C3-S21: 114.8
C4-C3-S21: 110.8
C3-C4-C5: 114.4
C4-C5-C6: 112.3
C5-C6-C7: 114.3
C5-C6-C20: 112.5
C7-C6-C20: 107.9
C6-C7-C8: 114.3
C6-C7-C12: 111.9
C8-C7-C12: 110.1
C7-C8-C9: 110.9
C8-C9-C10: 110.6

## CC[C@@H]1CC[C@@H]2[C@H]3CCCC[C@@H]3O[C@@H](/C(=N\O)OC)[C@H]2S1

bond: length (Å)
C1-C2: 1.523
C2-C3: 1.525
C3-C4: 1.520
C4-C5: 1.532
C5-C6: 1.537
C6-C7: 1.533
C7-C8: 1.528
C8-C9: 1.526
C9-C10: 1.525
C10-C11: 1.525
C11-C12: 1.514
C12-O13: 1.427
O13-C14: 1.417
C14-C15: 1.513
C15=N16: 1.277
N16-O17: 1.410
C15-O18: 1.347
O18-C19: 1.426
C14-C20: 1.536
C20-S21: 1.826
S21-C3: 1.821
C20-C6: 1.527
C12-C7: 1.522

angle: value (degrees)
C1-C2-C3: 112.7
C2-C3-C4: 113.7
C2-C3-S21: 107.1
C4-C3-S21: 109.1
C3-C4-C5: 112.4
C4-C5-C6: 114.7
C5-C6-C7: 110.8
C5-C6-C20: 111.3
C7-C6-C20: 108.9
C6-C7-C8: 113.1
C6-C7-C12: 111.1
C8-C7-C12: 109.4
C7-C8-C9: 111.4
C8-C9-C10: 111.3